# Calculated vibrations (isolated molecules, harmonic)

## CCc1cscn1, C5H7NS

Harmonic vibrations (cm^-1): 64, 149, 216, 324, 369, 498, 565, 668, 709, 741, 793, 832, 846, 894, 932, 999, 1080, 1098, 1162, 1255, 1287, 1357, 1364, 1412, 1456, 1488, 1504, 1515, 1566, 3044, 3049, 3093, 3121, 3133, 3230, 3257
Zero-point energy: 70.1 kcal/mol
Entropy at 298.15 K (vibrations below 60 cm^-1 counted as 60): 345.8 J/(mol K)
Rotational constants (GHz): 5.932, 1.450, 1.259

## CCOc1n[nH]c2c1SC[C@H]2F, C7H9FN2OS

Harmonic vibrations (cm^-1): 43, 83, 109, 114, 162, 196, 222, 292, 314, 331, 356, 410, 470, 518, 561, 597, 676, 685, 716, 726, 822, 830, 849, 908, 993, 1029, 1051, 1100, 1121, 1144, 1182, 1198, 1212, 1241, 1289, 1335, 1347, 1367, 1394, 1421, 1434, 1460, 1494, 1500, 1515, 1552, 1562, 1605, 3049, 3071, 3075, 3093, 3123, 3128, 3148, 3150, 3702
Zero-point energy: 101.6 kcal/mol
Entropy at 298.15 K (vibrations below 60 cm^-1 counted as 60): 440.6 J/(mol K)
Rotational constants (GHz): 1.741, 0.515, 0.428

## C[Si](C)(C)NN[C@H]1SCCC[C@H]1B(O)O, C8H21BN2O2SSi

Harmonic vibrations (cm^-1): 35, 44, 48, 74, 90, 122, 135, 137, 156, 156, 179, 194, 203, 215, 236, 247, 273, 294, 306, 332, 361, 392, 455, 487, 521, 543, 568, 613, 633, 668, 678, 683, 694, 705, 735, 750, 764, 788, 805, 852, 859, 868, 870, 880, 903, 936, 960, 968, 1030, 1036, 1060, 1104, 1120, 1138, 1161, 1168, 1202, 1249, 1273, 1289, 1291, 1296, 1298, 1319, 1329, 1351, 1381, 1388, 1400, 1415, 1450, 1458, 1460, 1462, 1469, 1472, 1476, 1479, 1484, 1491, 1511, 3004, 3020, 3027, 3029, 3029, 3030, 3041, 3074, 3076, 3082, 3102, 3104, 3107, 3107, 3112, 3117, 3118, 3479, 3485, 3514, 3849
Zero-point energy: 190.7 kcal/mol
Entropy at 298.15 K (vibrations below 60 cm^-1 counted as 60): 584.3 J/(mol K)
Rotational constants (GHz): 0.634, 0.331, 0.249